## Computed acidities of N#CC(Cl)C[SiH3] (gas phase, 298.15 K, ±1.8 kJ/mol)

| ion formed | atom | deprotonation enthalpy (kJ/mol) |
| --- | --- | --- |
| N#C[C-](Cl)C[SiH3] | C | 1496.6 |